Calculated positions (Å), a relaxed molecule. Atoms in the order of the SMILES, hydrogens last

O1: at (1.872, -1.392, -2.137)
C2: at (2.095, -2.030, -0.943)
F3: at (3.022, -1.312, -0.195)
C4: at (0.847, -2.206, -0.089)
C5: at (0.133, -0.904, 0.141)
C6: at (-0.927, -0.526, -0.682)
C7: at (-1.562, 0.700, -0.513)
C8: at (-1.132, 1.559, 0.489)
C9: at (-1.840, 2.861, 0.715)
F10: at (-2.820, 2.738, 1.623)
F11: at (-1.011, 3.808, 1.166)
F12: at (-2.406, 3.324, -0.404)
C13: at (-0.076, 1.197, 1.320)
C14: at (0.553, -0.026, 1.143)
H15: at (1.360, -0.594, -1.965)
H16: at (2.558, -2.986, -1.178)
H17: at (1.148, -2.655, 0.856)
H18: at (0.192, -2.908, -0.604)
H19: at (-1.265, -1.200, -1.460)
H20: at (-2.381, 0.984, -1.156)
H21: at (0.256, 1.873, 2.095)
H22: at (1.383, -0.302, 1.778)

SMILES: O[C@@H](F)Cc1ccc(C(F)(F)F)cc1